Conformers of C[C@@]12C[C@H]([Si](C)(C)C)CS[C@@H]1COC[C@@H]2C(=O)Oc1ccccn1 (computed, gas phase, atoms numbered as in the SMILES, hydrogens last, from a machine-learned potential, ±0.004 eV)

conformer,shape,energy above the lowest (eV)
1,C3-C4-Si5-C6 -61°; C14-C15-C16-O17 -114°; C15-C16-O18-C19 -168°; C16-O18-C19-C20 -111°,0.000
2,C3-C4-Si5-C6 -63°; C14-C15-C16-O17 127°; C15-C16-O18-C19 -178°; C16-O18-C19-C20 49°,0.009
3,C3-C4-Si5-C6 -176°; C14-C15-C16-O17 -112°; C15-C16-O18-C19 -177°; C16-O18-C19-C20 71°,0.020
4,C3-C4-Si5-C6 -52°; C14-C15-C16-O17 163°; C15-C16-O18-C19 -180°; C16-O18-C19-C20 73°,0.059
5,C3-C4-Si5-C6 62°; C14-C15-C16-O17 -27°; C15-C16-O18-C19 169°; C16-O18-C19-C20 61°,0.063